Geometry, calculated (gas phase, Å, at the energy minimum)

16
C4H9NOS
S 1.2671 -0.8853 -1.1365
C -0.4967 -1.2707 -0.9610
H 0.4341 1.3560 -1.1998
H -1.0608 -0.6797 -1.6858
C 1.1019 0.8229 -0.5141
H -1.4398 1.0811 0.2047
H -1.2096 0.5972 1.8754
H 2.3545 2.1585 -0.0088
N 0.5367 0.9238 0.8013
H -2.0702 -1.2798 0.4982
H 1.1177 0.3777 1.4297
O 2.3959 1.3471 -0.5245
H -0.6009 -2.3177 -1.2382
C -1.0111 -1.0159 0.4482
H -0.4757 -1.6589 1.1495
C -0.8431 0.4437 0.8618

Structure: O[C@@H]1NCCCS1

27
C9H14F2O2
C 1.4814 -0.5664 -1.1128
O -1.7072 0.2067 2.3474
F 1.7365 -2.8831 -1.4931
C -0.0994 -0.5175 0.8516
C 1.0554 -1.7796 -1.9077
F -0.2696 -2.0663 -1.7564
C -0.5788 0.8505 0.3944
H -2.7425 2.4990 2.0926
C 0.7998 0.7091 -1.6402
H 0.1275 1.5991 0.7744
H 2.5487 -0.4826 -1.3353
H 1.9790 -0.0269 0.9043
H -0.7523 -1.2781 0.4177
C -1.8445 1.0434 1.2059
C 1.3310 -0.7550 0.4084
H -0.5139 -1.3770 2.8389
H 1.6857 -1.7467 0.6899
H 0.8072 0.6989 -2.7326
H 0.3173 0.1967 2.8546
H -0.9659 1.9290 -1.4384
H 1.2387 -1.6604 -2.9760
H -2.7518 0.7276 0.6828
C -0.6212 0.9462 -1.1151
O -1.9458 2.3935 1.5680
H 1.4153 1.5588 -1.3365
H -1.3114 0.2021 -1.5162
C -0.4191 -0.4212 2.3294

Structure: O[C@@H]1OC[C@@H]2C[C@@H](C(F)F)CC[C@H]21